## Bond strengths (computed, gas phase, 298.15 K, ±0.5 kcal/mol)

### NC1(CSc2cnc[nH]2)OCCC1C=O

bond: radicals formed, bond dissociation enthalpy (kcal/mol)
C-N: [NH2] (amino radical) + O=CC1CCO[C]1CSc1cnc[nH]1, 85.1
C-C: N[C]1OCCC1C=O + [CH2]Sc1cnc[nH]1, 82.7
C-S: [CH2]C1(N)OCCC1C=O + [S]c1cnc[nH]1, 65.3
C-S: NC1(C[S])OCCC1C=O + [c]1cnc[nH]1, 98.1
C-C: NC1(CSc2cnc[nH]2)[CH]CCO1 + [CH]=O (formyl radical), 80.7
N-H: [NH]C1(CSc2cnc[nH]2)OCCC1C=O + [H] (hydrogen atom), 104.4
C-H: NC1([CH]Sc2cnc[nH]2)OCCC1C=O + [H] (hydrogen atom), 96.1
C-H: NC1(CSc2[c]nc[nH]2)OCCC1C=O + [H] (hydrogen atom), 118.0
C-H: NC1(CSc2cn[c][nH]2)OCCC1C=O + [H] (hydrogen atom), 116.1
N-H: NC1(CSC2=CN=C[N]2)OCCC1C=O + [H] (hydrogen atom), 92.7
C-H: NC1(CSc2cnc[nH]2)O[CH]CC1C=O + [H] (hydrogen atom), 94.6
C-H: NC1(CSc2cnc[nH]2)OC[CH]C1C=O + [H] (hydrogen atom), 98.8
C-H: NC1(CSc2cnc[nH]2)OCC[C]1C=O + [H] (hydrogen atom), 88.0
C-H: NC1(CSc2cnc[nH]2)OCCC1[C]=O + [H] (hydrogen atom), 90.6

### NC1(Cl)CCC1

C-N: [NH2] (amino radical) + Cl[C]1CCC1, 90.5
C-Cl: N[C]1CCC1 + [Cl] (chlorine atom), 84.8
N-H: [NH]C1(Cl)CCC1 + [H] (hydrogen atom), 102.8
C-H: NC1(Cl)[CH]CC1 + [H] (hydrogen atom), 101.0
C-H: NC1(Cl)C[CH]C1 + [H] (hydrogen atom), 101.3